# Conformers (computed, isolated molecules, atoms numbered as in the SMILES, hydrogens last, ±0.1 kcal/mol)

## C=C(/C=C\CN)[S@@](C)=O

conformer  shape                                                                        ΔE (kcal/mol)
1          C1-C2-C3-C4 43°; C3-C4-C5-N6 141°; C4-C5-N6-H16 -69°; C1-C2-S7-C8 -114°      0.00
2          C1-C2-C3-C4 58°; C3-C4-C5-N6 -116°; C4-C5-N6-H16 66°; C1-C2-S7-C8 -114°      0.64
3          C1-C2-C3-C4 -116°; C3-C4-C5-N6 130°; C4-C5-N6-H16 174°; C1-C2-S7-C8 -114°    0.87
4          C1-C2-C3-C4 -152°; C3-C4-C5-N6 -100°; C4-C5-N6-H16 -178°; C1-C2-S7-C8 -113°  0.95
5          C1-C2-C3-C4 -68°; C3-C4-C5-N6 -130°; C4-C5-N6-H16 69°; C1-C2-S7-C8 -119°     1.28

## CN(/C=C/S(C)(=O)=O)CCCO

conformer  shape                                                                                          ΔE (kcal/mol)
1          C1-N2-C3-C4 -173°; C3-C4-S5-C6 116°; C1-N2-C9-C10 76°; N2-C9-C10-C11 63°; C9-C10-C11-O12 66°   0.00
2          C1-N2-C3-C4 -2°; C3-C4-S5-C6 109°; C1-N2-C9-C10 -93°; N2-C9-C10-C11 58°; C9-C10-C11-O12 57°    0.74
3          C1-N2-C3-C4 -5°; C3-C4-S5-C6 108°; C1-N2-C9-C10 -72°; N2-C9-C10-C11 176°; C9-C10-C11-O12 -63°  1.20
4          C1-N2-C3-C4 -1°; C3-C4-S5-C6 -110°; C1-N2-C9-C10 -94°; N2-C9-C10-C11 58°; C9-C10-C11-O12 56°   1.43
5          C1-N2-C3-C4 10°; C3-C4-S5-C6 -108°; C1-N2-C9-C10 -72°; N2-C9-C10-C11 -60°; C9-C10-C11-O12 73°  1.80

## CN(/C=C\S(C)(=O)=O)CCCO

conformer  shape                                                                                                                            ΔE (kcal/mol)
1          C1-N2-C3-C4 -173°; C3-C4-S5-C6 -91°; C1-N2-C9-C10 74°; N2-C9-C10-C11 172°; C9-C10-C11-O12 -54°; hydrogen bond O12-H···O8 1.94 Å  0.00
2          C1-N2-C3-C4 -11°; C3-C4-S5-C6 -154°; C1-N2-C9-C10 70°; N2-C9-C10-C11 55°; C9-C10-C11-O12 58°                                     1.11
3          C1-N2-C3-C4 177°; C3-C4-S5-C6 -169°; C1-N2-C9-C10 61°; N2-C9-C10-C11 68°; C9-C10-C11-O12 76°; hydrogen bond O12-H···O8 1.88 Å    1.63
4          C1-N2-C3-C4 -12°; C3-C4-S5-C6 -152°; C1-N2-C9-C10 75°; N2-C9-C10-C11 59°; C9-C10-C11-O12 57°                                     1.98

## Cc1ccc(C(=O)O)cc1[Si](C)(C)C

conformer  shape                                                       ΔE (kcal/mol)
1          C4-C5-C6-O7 180°; C5-C6-O8-H20 -180°; C9-C10-Si11-C12 129°  0.00
2          C4-C5-C6-O7 1°; C5-C6-O8-H20 -180°; C9-C10-Si11-C12 10°     0.05
3          C4-C5-C6-O7 -17°; C5-C6-O8-H20 -6°; C9-C10-Si11-C12 128°    5.82

## c1cc([C@H]2CC[C@@H](c3ccncc3)CC2)ccn1

conformer  shape                                                                     ΔE (kcal/mol)
1          C2-C3-C4-C5 119°; C6-C7-C8-C9 -147°; C3 on C4 axial; C8 on C7 equatorial  0.00
2          C2-C3-C4-C5 118°; C6-C7-C8-C9 -121°                                       2.08
3          C2-C3-C4-C5 -53°; C6-C7-C8-C9 -106°                                       2.95

## c1cc([C@H]2CC[C@H](c3ccncc3)CC2)ccn1

conformer  shape                                                                         ΔE (kcal/mol)
1          C2-C3-C4-C5 118°; C6-C7-C8-C9 -62°; C3 on C4 equatorial; C8 on C7 equatorial  0.00
2          C2-C3-C4-C5 147°; C6-C7-C8-C9 147°                                            7.48
3          C2-C3-C4-C5 124°; C6-C7-C8-C9 -68°                                            7.63